# Reaction enthalpies from bond strengths, computed (isolated molecules, 298.15 K, bond dissociation enthalpies in kJ/mol, from a machine-learned potential, ±2 kJ/mol)

CCC1CCC(C#N)C1 + O (water) -> N#CO + CCC1CCCC1 (ethylcyclopentane): ΔH 95.1 kJ/mol
  broken: C-C in CCC1CCC(C#N)C1 492.3, O-H in O (water) 496.4
  formed: C-O in N#CO 491.9, C-H in CCC1CCCC1 (ethylcyclopentane) 401.7